Computed positions (Å), a relaxed molecule. Atoms in the order of the SMILES, hydrogens last

O=C(O)Cc1cccs1

Positions:
O1 -0.853 -1.664 -1.556
C2 0.336 -1.521 -1.489
O3 1.209 -2.287 -2.178
C4 1.077 -0.498 -0.658
C5 0.188 0.391 0.142
C6 -0.064 0.327 1.484
C7 -0.973 1.328 1.926
C8 -1.392 2.133 0.906
S9 -0.690 1.676 -0.586
H10 0.678 -2.910 -2.689
H11 1.748 -1.044 0.007
H12 1.718 0.068 -1.336
H13 0.390 -0.409 2.130
H14 -1.298 1.444 2.948
H15 -2.073 2.965 0.950

Double bond: O1=C2
Aromatic bonds: C5:C6, C5:S9, C6:C7, C7:C8, C8:S9